Electron affinities of radicals (computed, isolated molecules, 298.15 K, from a machine-learned potential, ±0.4 kcal/mol)

radical	anion	electron affinity (kcal/mol)
[O]OCCF	[O-]OCCF	35.3